## Calculated tautomers (isolated molecules, 298.15 K, ±1.8 kJ/mol)

{"tautomer_a": "CC(C)C1=CC(=CO)N=N1", "tautomer_b": "CC(C)c1cc(C=O)[nH]n1", "delta_h_a_to_b_kj_per_mol": -97.0, "delta_g_a_to_b_kj_per_mol": -98.2}
{"tautomer_a": "CC(C)C1=CC(C=O)N=N1", "tautomer_b": "CC(C)c1cc(C=O)[nH]n1", "delta_h_a_to_b_kj_per_mol": -129.3, "delta_g_a_to_b_kj_per_mol": -127.8}
{"tautomer_a": "CC(C)c1cc(C=O)n[nH]1", "tautomer_b": "CC(C)c1cc(C=O)[nH]n1", "delta_h_a_to_b_kj_per_mol": -2.8, "delta_g_a_to_b_kj_per_mol": -2.8}
{"tautomer_a": "CC(C)c1cc(C=O)[nH]n1", "tautomer_b": "CC(C)c1cc(C=O)n[nH]1", "delta_h_a_to_b_kj_per_mol": 2.8, "delta_g_a_to_b_kj_per_mol": 2.8}
{"tautomer_a": "CC(C)C1=CC(=CO)N=N1", "tautomer_b": "CC(C)c1cc(C=O)n[nH]1", "delta_h_a_to_b_kj_per_mol": -94.2, "delta_g_a_to_b_kj_per_mol": -95.4}
{"tautomer_a": "CC(C)C1=CC(C=O)N=N1", "tautomer_b": "CC(C)c1cc(C=O)n[nH]1", "delta_h_a_to_b_kj_per_mol": -126.5, "delta_g_a_to_b_kj_per_mol": -124.9}
{"tautomer_a": "CC(C)c1cc(CN)[nH]n1", "tautomer_b": "CC(C)c1cc(CN)n[nH]1", "delta_h_a_to_b_kj_per_mol": 6.0, "delta_g_a_to_b_kj_per_mol": 5.2}
{"tautomer_a": "CC(C)c1cc(=N)[nH][nH]1", "tautomer_b": "CC(C)c1cc(N)n[nH]1", "delta_h_a_to_b_kj_per_mol": -83.7, "delta_g_a_to_b_kj_per_mol": -85.8}
{"tautomer_a": "CC(C)c1cc(N)[nH]n1", "tautomer_b": "CC(C)c1cc(N)n[nH]1", "delta_h_a_to_b_kj_per_mol": -8.1, "delta_g_a_to_b_kj_per_mol": -6.6}
{"tautomer_a": "CC(C)C1=NNC(=N)C1", "tautomer_b": "CC(C)c1cc(N)n[nH]1", "delta_h_a_to_b_kj_per_mol": -55.2, "delta_g_a_to_b_kj_per_mol": -55.0}
{"tautomer_a": "CC(C)C1=NN=C(N)C1", "tautomer_b": "CC(C)c1cc(N)n[nH]1", "delta_h_a_to_b_kj_per_mol": -55.4, "delta_g_a_to_b_kj_per_mol": -55.4}
{"tautomer_a": "CC(C)C1=NN=C(O)C1", "tautomer_b": "CC(C)c1cc(O)[nH]n1", "delta_h_a_to_b_kj_per_mol": -43.0, "delta_g_a_to_b_kj_per_mol": -44.0}
{"tautomer_a": "CC(C)c1cc(O)n[nH]1", "tautomer_b": "CC(C)c1cc(O)[nH]n1", "delta_h_a_to_b_kj_per_mol": 14.0, "delta_g_a_to_b_kj_per_mol": 13.0}
{"tautomer_a": "CC(C)c1cc(=O)[nH][nH]1", "tautomer_b": "CC(C)c1cc(O)[nH]n1", "delta_h_a_to_b_kj_per_mol": -9.2, "delta_g_a_to_b_kj_per_mol": -11.5}
{"tautomer_a": "CC(C)C1=NNC(=O)C1", "tautomer_b": "CC(C)c1cc(O)[nH]n1", "delta_h_a_to_b_kj_per_mol": 15.8, "delta_g_a_to_b_kj_per_mol": 16.6}
{"tautomer_a": "CC(C)c1cc(S(C)(=O)=O)n[nH]1", "tautomer_b": "CC(C)c1cc(S(C)(=O)=O)[nH]n1", "delta_h_a_to_b_kj_per_mol": -1.1, "delta_g_a_to_b_kj_per_mol": -1.6}